## Calculated reaction enthalpies from bond strengths (isolated molecules, 298.15 K, bond dissociation enthalpies in kJ/mol, machine-learned potential, ±1.8 kJ/mol)

CO[SiH2]N + CCl (chloromethane) → CN (methylamine) + CO[SiH2]Cl; broken N-Si in CO[SiH2]N 464.4, C-Cl in CCl (chloromethane) 349.7; formed N-C in CN (methylamine) 352.4, Si-Cl in CO[SiH2]Cl 484.3; ΔH 814.1 - 836.7 = -22.6 kJ/mol